# Geometry, computed (isolated molecules, Å, at the energy minimum)

## N#C[C@](O)(Cc1ccccc1)CC(F)(F)F, C11H10F3NO

Rotational constants (GHz): 1.161, 0.289, 0.277

26
N#C[C@](O)(Cc1ccccc1)CC(F)(F)F
H -1.7689 -0.2596 3.7396
C -0.1477 0.6879 0.9121
C -0.2411 0.5751 -0.5848
C 0.9381 1.3359 1.5042
H -1.9666 -0.3906 1.2875
N -0.9398 -2.8025 -0.2189
C -0.6907 -0.4697 -3.4314
C 0.4168 -0.7174 -1.1053
F -0.4945 -0.7851 -4.7145
O 1.7525 -0.8279 -0.6571
H 1.3063 -0.0326 -2.9138
C 0.0800 0.8316 3.6971
H 0.1648 0.8889 4.7728
C -0.3533 -1.8920 -0.6231
H 1.8964 1.9166 3.3334
F -1.0200 0.8297 -3.3948
H 1.7536 -0.7309 0.3023
H 1.6898 1.7965 0.8757
H -1.2823 0.5972 -0.9034
H 0.2757 1.4087 -1.0603
H 0.9087 -1.7501 -2.9199
F -1.7545 -1.1557 -3.0056
C -1.1208 0.1154 1.7332
C -1.0076 0.1871 3.1163
C 1.0529 1.4076 2.8892
C 0.5522 -0.7641 -2.6301

## N#C[C@](O)(Cc1cccs1)[N+](=O)[O-], C7H6N2O3S

Rotational constants (GHz): 1.408, 0.505, 0.464

19
N#C[C@](O)(Cc1cccs1)[N+](=O)[O-]
C -0.6592 -0.0080 -1.5835
C 0.1785 -1.0032 -0.7758
H 2.8564 1.4517 2.5933
H -0.4515 -1.8488 -0.5088
C 0.7608 -0.3961 0.4578
N -1.9460 -1.2664 -3.5075
O -2.4479 -0.2073 -0.0626
O 0.1124 1.0134 -2.0716
C 2.1143 0.8362 2.1140
H -0.3558 1.8417 -1.8839
H -0.5651 -1.1472 1.9809
C 1.0761 0.1631 2.6921
N -1.7444 0.5831 -0.6495
H 0.8772 0.1702 3.7520
C 0.2986 -0.5459 1.7383
C -1.4041 -0.7005 -2.6581
S 2.1456 0.6222 0.4186
O -1.7963 1.7989 -0.5863
H 0.9504 -1.3571 -1.4593

## N#C[C@](O)(Cl)CB(O)O, C3H5BClNO3

Rotational constants (GHz): 2.193, 0.882, 0.829

14
N#C[C@](O)(Cl)CB(O)O
H -0.8563 0.2807 1.3432
H 1.9837 0.3206 0.1793
Cl -0.1640 -0.2918 -2.2229
H -1.3635 -1.0333 0.2989
O 0.5064 1.5684 -0.4834
O 0.6741 -2.2928 1.3784
C -1.7919 1.3236 -0.9362
C -0.5060 0.6369 -0.7076
C -0.5670 -0.3123 0.4707
H 1.5302 -2.6674 1.5975
O 2.0265 -0.5508 0.5818
H 0.5242 2.1996 -1.2100
B 0.7922 -1.0708 0.7988
N -2.7886 1.8895 -1.0886

## N#C[C@](O)(Cl)CC1CC1, C6H8ClNO

Rotational constants (GHz): 2.191, 0.933, 0.804

17
N#C[C@](O)(Cl)CC1CC1
C -0.8347 -1.4344 0.2237
C -0.0801 0.9555 0.0557
H -1.6838 0.0170 -1.0371
H 0.4926 3.0437 -0.4336
H -1.7782 -1.8643 1.8486
H -0.6344 1.2897 0.9205
H 2.0063 0.3346 -0.3722
O -1.6970 -1.1113 1.2551
C -0.6831 -0.2147 -0.6709
C 1.4156 1.0949 0.1166
C 0.4626 -1.9150 0.7431
C 0.6091 2.0193 -0.7501
H -0.0659 -0.4915 -1.5256
N 1.4664 -2.2879 1.1789
Cl -1.5064 -2.8029 -0.7546
H 0.6617 1.8768 -1.8196
H 1.8492 1.4904 1.0213